## Conformers (calculated, gas phase, atoms numbered as in the SMILES, hydrogens last, from a machine-learned potential, ±0.1 kcal/mol)

### C=C[C@H](O)CC(=O)CCC

conformer,shape,energy above the lowest (kcal/mol)
1,C1-C2-C3-O4 -130°; C2-C3-O4-H15 178°; C2-C3-C5-C6 -179°; C3-C5-C6-O7 -10°; C5-C6-C8-C9 165°; hydrogen bond O4-H···O7 2.05 Å,0.00
2,C1-C2-C3-O4 -132°; C2-C3-O4-H15 176°; C2-C3-C5-C6 179°; C3-C5-C6-O7 -4°; C5-C6-C8-C9 -169°; hydrogen bond O4-H···O7 2.08 Å,0.18
3,C1-C2-C3-O4 2°; C2-C3-O4-H15 173°; C2-C3-C5-C6 -180°; C3-C5-C6-O7 0°; C5-C6-C8-C9 86°; hydrogen bond O4-H···O7 2.09 Å,0.32
4,C1-C2-C3-O4 2°; C2-C3-O4-H15 177°; C2-C3-C5-C6 -176°; C3-C5-C6-O7 -12°; C5-C6-C8-C9 -83°; hydrogen bond O4-H···O7 2.05 Å,0.37
5,C1-C2-C3-O4 133°; C2-C3-O4-H15 173°; C2-C3-C5-C6 -179°; C3-C5-C6-O7 -9°; C5-C6-C8-C9 163°; hydrogen bond O4-H···O7 2.05 Å,0.53

### CN(C)[C@]12CCNC[C@H](NN)C[C@H]1CCCS2

conformer,shape,energy above the lowest (kcal/mol)
1,C1-N2-C4-C5 72°; C8-C9-N10-N11 78°; C9-N10-N11-H33 -87°; N2 on C4 axial; C5 on C4 equatorial; C12 on C13 axial,0.00
2,C1-N2-C4-C5 70°; C8-C9-N10-N11 173°; C9-N10-N11-H33 -85°; N2 on C4 axial; C5 on C4 equatorial; C12 on C13 axial,1.84
3,C1-N2-C4-C5 -52°; C8-C9-N10-N11 -74°; C9-N10-N11-H33 -31°,2.35
4,C1-N2-C4-C5 149°; C8-C9-N10-N11 60°; C9-N10-N11-H33 -92°; N2 on C4 axial; C5 on C4 equatorial; C12 on C13 axial,3.26
5,C1-N2-C4-C5 -59°; C8-C9-N10-N11 161°; C9-N10-N11-H33 88°,3.79

### CN(C)[C@]12CCNC[C@H](NN)C[C@@H]1CCCS2

conformer,shape,energy above the lowest (kcal/mol)
1,C1-N2-C4-C5 -52°; C8-C9-N10-N11 -66°; C9-N10-N11-H33 150°; N2 on C4 axial; C5 on C4 equatorial; C12 on C13 equatorial,0.00
2,C1-N2-C4-C5 -50°; C8-C9-N10-N11 73°; C9-N10-N11-H33 29°; N2 on C4 axial; C5 on C4 axial; C12 on C13 equatorial,0.09
3,C1-N2-C4-C5 -51°; C8-C9-N10-N11 172°; C9-N10-N11-H33 -75°; N2 on C4 axial; C5 on C4 axial; C12 on C13 equatorial,3.20
4,C1-N2-C4-C5 -70°; C8-C9-N10-N11 -64°; C9-N10-N11-H33 31°; N2 on C4 axial; C5 on C4 equatorial; C12 on C13 equatorial,3.73
5,C1-N2-C4-C5 -52°; C8-C9-N10-N11 168°; C9-N10-N11-H33 156°; N2 on C4 axial; C5 on C4 equatorial; C12 on C13 equatorial,3.85

### CN(C)[C@]12CCNC[C@@H](NN)C[C@H]1CCCS2

conformer,shape,energy above the lowest (kcal/mol)
1,C1-N2-C4-C5 -53°; C8-C9-N10-N11 -59°; C9-N10-N11-H33 94°; N2 on C4 axial; C5 on C4 equatorial; C12 on C13 axial,0.00
2,C1-N2-C4-C5 75°; C8-C9-N10-N11 -65°; C9-N10-N11-H33 -85°; N2 on C4 axial; C5 on C4 equatorial; C12 on C13 axial,0.58
3,C1-N2-C4-C5 74°; C8-C9-N10-N11 62°; C9-N10-N11-H33 -94°; N2 on C4 axial; C5 on C4 equatorial; C12 on C13 axial,1.78
4,C1-N2-C4-C5 150°; C8-C9-N10-N11 -65°; C9-N10-N11-H33 31°; N2 on C4 axial; C5 on C4 equatorial; C12 on C13 axial,3.93
5,C1-N2-C4-C5 71°; C8-C9-N10-N11 -167°; C9-N10-N11-H33 29°; N2 on C4 axial; C5 on C4 equatorial; C12 on C13 axial,4.16